**Computed conformers of CC(C)(C)c1cccc(NCC2CC2)c1 (gas phase, atoms numbered as in the SMILES, hydrogens last, ±0.1 kcal/mol)**

| conformer | shape | ΔE (kcal/mol) |
| --- | --- | --- |
| 1 | C1-C2-C5-C6 0°; C8-C9-N10-C11 -162°; C9-N10-C11-C12 173°; N10-C11-C12-C13 -81° | 0.00 |
| 2 | C1-C2-C5-C6 59°; C8-C9-N10-C11 -19°; C9-N10-C11-C12 -174°; N10-C11-C12-C13 151° | 0.02 |
| 3 | C1-C2-C5-C6 0°; C8-C9-N10-C11 -157°; C9-N10-C11-C12 64°; N10-C11-C12-C13 153° | 0.55 |
| 4 | C1-C2-C5-C6 -179°; C8-C9-N10-C11 18°; C9-N10-C11-C12 169°; N10-C11-C12-C13 148° | 0.78 |